## Reaction enthalpies from bond strengths (calculated, isolated molecules, 298.15 K, bond dissociation enthalpies in kJ/mol, ±2 kJ/mol)

CC(=O)c1cc(O)on1 + CCl -> CC(C)=O + Oc1cc(Cl)no1: ΔH 11.5 kJ/mol
  broken: C-C in CC(=O)c1cc(O)on1 422.0, C-Cl in CCl 349.7
  formed: C-C in CC(C)=O 352.2, C-Cl in Oc1cc(Cl)no1 408.0

CC(=O)c1cc(S)on1 + C -> CS + CC(=O)c1ccon1: ΔH 19.0 kJ/mol
  broken: S-C in CC(=O)c1cc(S)on1 391.7, C-H in C 438.0
  formed: S-C in CS 311.1, C-H in CC(=O)c1ccon1 499.6

CC(=O)c1ccon1 + N -> CC(=O)c1cc(N)on1 + [H][H]: ΔH 37.8 kJ/mol
  broken: C-H in CC(=O)c1ccon1 499.6, N-H in N 448.6
  formed: C-N in CC(=O)c1cc(N)on1 475.0, H-H in [H][H] 435.4

CC(C)(C)c1cc(C#N)on1 + S -> N#Cc1cc(S)no1 + CC(C)C: ΔH 40.8 kJ/mol
  broken: C-C in CC(C)(C)c1cc(C#N)on1 452.3, S-H in S 380.5
  formed: C-S in N#Cc1cc(S)no1 387.1, C-H in CC(C)C 404.9

CC(C)(C)c1cc(C(F)(F)F)no1 + OO -> OC(F)(F)F + CC(C)(C)c1cc(O)no1: ΔH -296.6 kJ/mol
  broken: C-C in CC(C)(C)c1cc(C(F)(F)F)no1 463.2, O-O in OO 209.5
  formed: C-O in OC(F)(F)F 479.6, C-O in CC(C)(C)c1cc(O)no1 489.7

CC(C)(C)c1cc(C(N)=O)no1 + ClCl -> Cl + CC(C)(C)c1onc(C(N)=O)c1Cl: ΔH -89.2 kJ/mol
  broken: H-C in CC(C)(C)c1cc(C(N)=O)no1 513.6, Cl-Cl in ClCl 242.0
  formed: H-Cl in Cl 431.1, C-Cl in CC(C)(C)c1onc(C(N)=O)c1Cl 413.7